# Reaction enthalpies from bond strengths, computed (gas phase, 298.15 K, bond dissociation enthalpies in kcal/mol, ±0.5 kcal/mol)

Brc1cc(C2CC2)ccn1 + chloromethane (CCl) -> methylcyclopropane (CC1CC1) + Clc1ccnc(Br)c1
Broken: C-C in Brc1cc(C2CC2)ccn1 113.7, C-Cl in chloromethane (CCl) 83.6
Formed: C-C in methylcyclopropane (CC1CC1) 98.5, C-Cl in Clc1ccnc(Br)c1 95.8
ΔH = 197.3 - 194.3 = 3.0 kcal/mol